Distorted molecules, calculated positions (bohr), relaxed positions (bohr), forces (hartree/bohr, ±0.00018) and work on the way back, half of force times distance (hartree). Atoms in the order of the SMILES, hydrogens last

C=C[C@@H](S/C=C\S)[N+](=O)[O-]

{"atoms": ["C", "C", "C", "S", "C", "C", "S", "N", "O", "O", "H", "H", "H", "H", "H", "H", "H"],
 "positions": [[1.991, 5.981, 0.27], [0.641, 3.825, -0.23], [0.839, 1.54, 0.239], [-1.711, 0.121, 1.795], [-0.593, -2.933, 2.298], [-2.132, -5.002, 1.01], [-4.521, -4.974, -0.983], [1.235, -0.631, -2.029], [-0.563, -0.512, -4.183], [3.307, -1.283, -2.648], [3.643, 5.422, 1.286], [1.778, 7.406, -0.186], [-1.164, 4.212, -1.98], [2.724, 0.676, 0.869], [0.932, -3.576, 3.175], [-1.376, -7.174, 1.786], [-4.591, -2.48, -1.562]],
 "relaxed_positions": [[2.011, 5.685, 0.329], [0.501, 3.873, -0.542], [0.907, 1.156, 0.082], [-1.735, -0.018, 1.893], [-0.795, -3.176, 2.295], [-1.941, -5.129, 1.152], [-4.392, -5.12, -1.025], [1.155, -0.344, -2.353], [-0.612, -0.291, -3.829], [3.132, -1.488, -2.653], [3.619, 5.253, 1.515], [1.665, 7.644, -0.12], [-1.11, 4.288, -1.73], [2.676, 0.831, 1.069], [0.734, -3.539, 3.603], [-1.306, -7.02, 1.602], [-4.506, -2.601, -1.289]],
 "forces": [[0.0686, -0.4953, 0.1424], [-0.0819, 0.2945, -0.1478], [0.0768, -0.2881, 0.0685], [-0.0136, -0.004, 0.0307], [-0.1333, -0.0477, -0.101], [0.1111, 0.0042, 0.0967], [-0.0274, 0.0008, -0.022], [-0.0567, 0.0414, -0.1595], [0.0415, -0.0073, 0.094], [0.0108, -0.0102, 0.0315], [0.013, 0.0129, 0.0134], [-0.0767, 0.4327, -0.1431], [0.046, -0.0112, 0.0584], [-0.0192, 0.0301, 0.0199], [0.0643, -0.0149, 0.0443], [-0.0281, 0.0656, -0.0301], [0.0048, -0.0036, 0.0038]],
 "work": [[0.0782], [0.0359], [0.0525], [0.0019], [0.0194], [0.0172], [-0.0014], [0.034], [0.0148], [0.0], [0.0003], [0.0511], [0.0081], [0.0048], [0.0028], [0.0068], [0.0009]]}

Sum of the work: 0.3276 hartree. Energy above the relaxed shape: 0.3214 hartree

CC#C[C@@H]1C[C@@H]1/C=C\CF

{"atoms": ["C", "C", "C", "C", "C", "C", "C", "C", "C", "F", "H", "H", "H", "H", "H", "H", "H", "H", "H", "H", "H"],
 "positions": [[0.759, 0.721, -7.439], [-0.568, 0.189, -5.079], [-1.576, -0.377, -3.065], [-2.822, -1.121, -0.868], [-3.858, 1.065, 0.92], [-1.494, -0.494, 1.778], [0.71, 0.744, 1.923], [2.859, 0.5, 3.33], [3.041, -1.035, 5.697], [0.895, -2.505, 6.171], [1.834, 2.363, -7.327], [-0.692, 0.57, -9.0], [2.08, -0.845, -7.799], [-4.116, -2.714, -0.666], [-5.511, 0.71, 1.883], [-3.418, 3.081, 0.13], [-1.878, -1.723, 3.111], [1.463, 2.027, 0.196], [4.475, 1.389, 2.995], [4.607, -2.462, 5.542], [3.454, 0.102, 7.385]],
 "relaxed_positions": [[0.72, 0.606, -7.433], [-0.541, 0.023, -5.05], [-1.594, -0.462, -3.085], [-2.851, -1.029, -0.739], [-3.806, 1.094, 0.893], [-1.581, -0.442, 1.783], [0.936, 0.739, 1.761], [2.836, 0.45, 3.396], [3.02, -1.132, 5.721], [0.875, -2.553, 6.199], [1.628, 2.45, -7.344], [-0.632, 0.638, -8.984], [2.16, -0.796, -7.866], [-3.973, -2.735, -0.755], [-5.589, 0.838, 1.85], [-3.42, 2.986, 0.235], [-1.953, -1.796, 3.254], [1.269, 2.006, 0.184], [4.558, 1.506, 3.042], [4.6, -2.449, 5.56], [3.343, 0.06, 7.374]],
 "forces": [[-0.0303, -0.0525, -0.0132], [-0.0127, -0.0082, 0.0379], [0.0208, 0.0054, -0.0607], [-0.0194, 0.0287, 0.0743], [0.0724, 0.0158, -0.05], [-0.1005, 0.027, -0.0768], [0.1627, 0.0779, -0.0516], [-0.0978, -0.0529, 0.0375], [0.0169, -0.0258, 0.0023], [0.0022, 0.0095, 0.0006], [0.0108, 0.0331, -0.0054], [0.0207, 0.0141, 0.0128], [-0.0024, 0.0046, 0.001], [0.013, -0.0014, -0.013], [-0.0341, -0.0032, 0.0162], [-0.0123, -0.0422, 0.0212], [-0.0195, -0.0614, 0.0618], [-0.0369, -0.0262, 0.0323], [0.0616, 0.044, -0.0228], [-0.0097, 0.0146, -0.0002], [-0.0056, -0.0008, -0.0042]],
 "work": [[0.0036], [0.0011], [0.0002], [0.0064], [0.0028], [0.0049], [0.0224], [0.0037], [0.0011], [-0.0002], [0.0004], [0.0012], [0.0], [0.0015], [0.0009], [0.0031], [0.0074], [0.0037], [0.0046], [0.0001], [0.0004]]}

Sum of the work: 0.0690 hartree. Energy above the relaxed shape: 0.0679 hartree

C=C[C@@H](CCO)OC/C=C/[S@@](C)=O

{"atoms": ["C", "C", "C", "C", "C", "O", "O", "C", "C", "C", "S", "C", "O", "H", "H", "H", "H", "H", "H", "H", "H", "H", "H", "H", "H", "H", "H", "H", "H"],
 "positions": [[0.956, -4.912, 3.933], [-0.345, -2.713, 4.28], [-1.01, -0.826, 2.313], [-3.923, -0.587, 2.087], [-4.661, 1.429, 0.11], [-3.82, 0.426, -2.242], [-0.076, 1.594, 2.866], [2.629, 1.719, 2.724], [3.735, 1.996, -0.004], [2.238, 2.205, -1.975], [3.591, 2.454, -4.968], [2.392, -0.56, -6.228], [2.086, 4.379, -6.406], [1.524, -5.294, 2.005], [1.312, -6.134, 5.433], [-0.938, -2.233, 6.243], [-0.268, -1.538, 0.501], [-4.763, -2.363, 1.721], [-4.651, 0.084, 3.899], [-3.848, 3.205, 0.43], [-6.809, 1.5, 0.165], [-4.369, 1.688, -3.554], [3.595, 0.076, 3.649], [3.243, 3.39, 3.822], [5.668, 2.049, -0.044], [0.121, 2.062, -1.854], [0.302, -0.621, -5.887], [2.836, -0.611, -8.112], [3.299, -2.007, -5.126]],
 "relaxed_positions": [[0.876, -4.867, 3.913], [-0.345, -2.708, 4.343], [-1.019, -0.853, 2.312], [-3.867, -0.52, 2.119], [-4.673, 1.362, 0.125], [-3.861, 0.438, -2.276], [-0.006, 1.587, 2.872], [2.648, 1.735, 2.728], [3.647, 2.009, 0.089], [2.199, 2.156, -1.96], [3.53, 2.467, -5.006], [2.386, -0.523, -6.151], [2.048, 4.424, -6.358], [1.469, -5.378, 2.023], [1.292, -6.182, 5.418], [-0.929, -2.201, 6.242], [-0.28, -1.525, 0.502], [-4.711, -2.356, 1.708], [-4.581, 0.109, 3.95], [-3.826, 3.202, 0.514], [-6.727, 1.556, 0.16], [-4.358, 1.636, -3.541], [3.53, 0.092, 3.623], [3.197, 3.392, 3.827], [5.69, 2.078, -0.101], [0.153, 2.11, -1.912], [0.348, -0.596, -5.873], [2.846, -0.611, -8.152], [3.322, -2.043, -5.129]],
 "forces": [[-0.0269, 0.0558, -0.0279], [0.0132, -0.0241, 0.0326], [-0.0194, -0.0209, -0.0145], [0.0231, 0.0445, 0.0076], [-0.0369, -0.0564, 0.004], [-0.0144, 0.0334, -0.034], [0.028, 0.0064, 0.0], [0.0143, 0.0031, -0.0075], [-0.0598, -0.0043, 0.0516], [-0.0281, -0.0082, -0.008], [-0.0188, 0.0014, -0.0291], [-0.0256, 0.0156, 0.0611], [0.0099, -0.0029, 0.0075], [0.0045, -0.0086, 0.0027], [0.0068, -0.0198, 0.0185], [0.0031, -0.0023, -0.016], [-0.0011, 0.0051, 0.0019], [-0.0076, -0.0178, -0.0095], [0.0016, -0.0017, 0.0025], [0.0103, 0.0251, 0.0103], [0.0241, 0.0062, -0.0033], [0.0133, -0.0282, 0.0227], [-0.0132, 0.0087, -0.0071], [-0.0073, -0.0062, -0.0059], [0.0475, 0.0019, -0.0073], [0.025, 0.0042, -0.0031], [0.019, 0.0027, -0.0045], [0.0115, -0.0019, -0.0455], [0.004, -0.0106, 0.0001]],
 "work": [[0.0026], [0.001], [0.0004], [0.0023], [0.0021], [0.0011], [0.001], [0.0001], [0.005], [0.0007], [0.0011], [0.0027], [-0.0001], [0.0003], [0.0003], [0.0], [0.0], [-0.0002], [0.0001], [0.0005], [0.0012], [0.001], [0.0006], [0.0001], [0.0008], [0.0006], [0.0004], [0.001], [0.0002]]}

Sum of the work: 0.0268 hartree. Energy above the relaxed shape: 0.0267 hartree

O=C[C@@H]1O[C@H]1CCO

{"atoms": ["O", "C", "C", "O", "C", "C", "C", "O", "H", "H", "H", "H", "H", "H", "H", "H"],
 "positions": [[5.071, -1.937, -4.124], [3.854, -2.35, -2.571], [2.11, -0.466, -1.13], [1.283, -1.55, 1.368], [-0.427, -1.506, -0.734], [-2.573, 0.397, 0.343], [-2.145, 2.8, 1.758], [-1.399, 2.06, 3.872], [3.437, -4.639, -2.31], [2.467, 1.303, -0.892], [-0.867, -3.251, -1.116], [-3.192, 0.625, -1.808], [-4.322, -0.554, 0.87], [-3.37, 4.312, 1.594], [-0.771, 3.315, 0.734], [-0.043, 0.779, 3.879]],
 "relaxed_positions": [[5.027, -1.622, -4.321], [3.703, -2.349, -2.615], [2.108, -0.632, -1.066], [1.517, -1.588, 1.403], [-0.469, -1.462, -0.43], [-2.6, 0.363, 0.038], [-1.875, 2.675, 1.585], [-1.328, 2.07, 4.126], [3.566, -4.365, -2.09], [2.55, 1.362, -1.179], [-1.022, -3.313, -1.121], [-3.353, 0.949, -1.794], [-4.11, -0.63, 1.033], [-3.468, 3.975, 1.631], [-0.295, 3.68, 0.705], [0.049, 0.885, 4.094]],
 "forces": [[0.2106, 0.0918, -0.249], [-0.2161, -0.1115, 0.2292], [-0.0205, -0.1457, 0.0163], [0.0488, -0.0118, -0.0159], [-0.0036, 0.1388, 0.1141], [-0.0723, -0.0448, -0.15], [-0.045, -0.0657, -0.089], [0.0507, -0.0318, 0.1982], [-0.0045, 0.0433, 0.0211], [0.0242, 0.1111, -0.0005], [-0.032, -0.0895, -0.0395], [-0.0058, 0.023, 0.0315], [0.0101, -0.0141, 0.0146], [-0.0444, 0.0184, 0.0098], [0.1197, 0.0695, -0.0786], [-0.0199, 0.0191, -0.0122]],
 "work": [[0.0344], [0.0112], [0.0126], [0.0057], [0.0205], [0.0246], [0.0057], [0.0268], [0.008], [0.0044], [0.0054], [0.0044], [0.0028], [-0.0007], [0.0423], [-0.0012]]}

Sum of the work: 0.2067 hartree. Energy above the relaxed shape: 0.2034 hartree

CP(C)c1ccc(C=O)cc1

{"atoms": ["C", "P", "C", "C", "C", "C", "C", "C", "O", "C", "C", "H", "H", "H", "H", "H", "H", "H", "H", "H", "H", "H"],
 "positions": [[3.235, 4.434, -1.269], [4.37, 1.088, -0.4], [4.316, -0.082, -3.954], [1.17, -0.139, 0.523], [-1.329, 0.568, -1.033], [-3.652, -0.496, 0.01], [-3.755, -1.866, 2.149], [-6.132, -2.612, 3.431], [-8.19, -2.425, 1.935], [-1.734, -2.141, 3.495], [0.849, -1.481, 2.73], [5.431, 5.097, -1.91], [1.787, 4.533, -2.632], [3.001, 5.153, 0.394], [4.138, -2.357, -3.853], [2.761, 0.16, -5.157], [5.714, 0.379, -4.85], [-1.155, 1.442, -2.921], [-5.408, -0.278, -1.235], [-6.262, -3.923, 4.973], [-1.728, -3.228, 5.376], [2.46, -1.681, 3.791]],
 "relaxed_positions": [[3.464, 4.288, -1.261], [4.123, 0.95, -0.562], [4.17, -0.29, -3.805], [0.972, -0.099, 0.446], [-1.231, 0.358, -0.958], [-3.559, -0.473, -0.11], [-3.731, -1.783, 2.175], [-6.2, -2.695, 3.11], [-8.185, -2.385, 2.021], [-1.565, -2.246, 3.588], [0.774, -1.406, 2.726], [5.151, 5.13, -2.089], [1.891, 4.531, -2.571], [3.042, 5.287, 0.487], [4.222, -2.347, -3.75], [2.537, 0.313, -4.908], [5.882, 0.372, -4.74], [-1.118, 1.37, -2.731], [-5.267, -0.13, -1.18], [-6.127, -3.717, 4.928], [-1.711, -3.264, 5.358], [2.463, -1.763, 3.822]],
 "forces": [[0.1238, -0.06, -0.0719], [-0.0464, 0.0022, -0.055], [-0.1393, -0.1201, 0.1353], [-0.0519, 0.0253, -0.0428], [0.0209, -0.0582, 0.0627], [0.0143, 0.0611, -0.1227], [-0.0624, 0.0034, 0.0391], [-0.0997, -0.006, -0.1384], [0.0835, -0.0039, 0.085], [0.138, -0.045, 0.088], [-0.0709, 0.0215, -0.0363], [-0.0671, -0.0049, 0.0059], [-0.0107, 0.0041, -0.0138], [-0.0257, 0.0567, 0.0947], [0.017, 0.0482, 0.0021], [-0.0337, 0.0232, -0.0047], [0.1654, 0.0498, -0.0924], [-0.0064, -0.0043, 0.0175], [0.0252, -0.0015, 0.0254], [0.0054, 0.0049, 0.0179], [-0.0089, 0.0192, -0.0285], [0.0294, -0.0159, 0.0329]],
 "work": [[0.0183], [0.01], [0.0327], [0.0073], [0.0095], [0.0087], [-0.0001], [0.0259], [0.0038], [0.0181], [0.0035], [0.0088], [-0.001], [0.0077], [0.0011], [0.005], [0.0086], [0.0017], [0.0024], [0.0005], [-0.0002], [0.0012]]}

Sum of the work: 0.1735 hartree. Energy above the relaxed shape: 0.1771 hartree